**Conformers of C[Si](C)(C)/C=C\c1cccc(C2CC2)c1, calculated (isolated molecules, atoms numbered as in the SMILES, hydrogens last, ±0.4 kJ/mol)**

| conformer | shape | relative energy (kJ/mol) |
| --- | --- | --- |
| 1 | C1-Si2-C5-C6 31°; C5-C6-C7-C8 -141°; C10-C11-C12-C13 -148° | 0.00 |
| 2 | C1-Si2-C5-C6 150°; C5-C6-C7-C8 52°; C10-C11-C12-C13 32° | 3.50 |
| 3 | C1-Si2-C5-C6 29°; C5-C6-C7-C8 -138°; C10-C11-C12-C13 144° | 4.57 |
| 4 | C1-Si2-C5-C6 149°; C5-C6-C7-C8 53°; C10-C11-C12-C13 -59° | 7.38 |